# Enthalpies of homolysis, computed (isolated molecules, 298.15 K, from a machine-learned potential, ±1.9 kJ/mol)

## C#CCC(O)CC(=O)O

bond: radicals formed; enthalpy of homolysis (kJ/mol)
C-H: [C]#CCC(O)CC(=O)O + [H]; 558.2
C-C: [C]#C + [CH2]C(O)CC(=O)O; 530.4
O-H: C#CCC(O)CC([O])=O + [H]; 466.4
C-O: C#CCC(O)C[C]=O + [OH]; 462.9
O-H: C#CCC([O])CC(=O)O + [H]; 458.7
C-O: C#CC[CH]CC(=O)O + [OH]; 415.0
C-H: C#CCC(O)[CH]C(=O)O + [H]; 404.4
C-C: C#CCC([CH2])O + O=[C]O; 399.7
C-H: C#CC[C](O)CC(=O)O + [H]; 397.2
C-H: C#C[CH]C(O)CC(=O)O + [H]; 380.2
C-C: C#CC[CH]O + [CH2]C(=O)O; 358.8
C-C: C#C[CH2] + O=C(O)C[CH]O; 320.2

## C#CCC(O)CN

C-H: [C]#CCC(O)CN + [H]; 557.5
C-C: [C]#C + [CH2]C(O)CN; 528.9
O-H: C#CCC([O])CN + [H]; 449.1
N-H: C#CCC(O)C[NH] + [H]; 419.8
C-O: C#CC[CH]CN + [OH]; 416.7
C-H: C#CC[C](O)CN + [H]; 392.9
C-H: C#CCC(O)[CH]N + [H]; 389.6
C-H: C#C[CH]C(O)CN + [H]; 376.5
C-N: C#CCC([CH2])O + [NH2]; 370.5
C-C: C#CC[CH]O + [CH2]N; 344.6
C-C: C#C[CH2] + NC[CH]O; 315.4

## C#CCC(O)COC

C-H: [C]#CCC(O)COC + [H]; 557.7
C-C: [C]#C + [CH2]C(O)COC; 528.1
O-H: C#CCC([O])COC + [H]; 447.4
C-O: C#CC[CH]COC + [OH]; 413.3
C-H: C#CCC(O)[CH]OC + [H]; 405.5
C-H: C#CCC(O)CO[CH2] + [H]; 405.0
C-H: C#CC[C](O)COC + [H]; 399.2
C-H: C#C[CH]C(O)COC + [H]; 378.0
C-O: C#CCC([CH2])O + C[O]; 365.7
C-C: C#CC[CH]O + [CH2]OC; 357.0
C-O: C#CCC(O)C[O] + [CH3]; 353.1
C-C: C#C[CH2] + COC[CH]O; 319.2

## C#CCC(O)CS

C-H: [C]#CCC(O)CS + [H]; 558.1
C-C: [C]#C + [CH2]C(O)CS; 528.8
O-H: C#CCC([O])CS + [H]; 452.8
C-O: C#CC[CH]CS + [OH]; 405.0
C-H: C#CCC(O)[CH]S + [H]; 397.6
C-H: C#CC[C](O)CS + [H]; 391.3
C-H: C#C[CH]C(O)CS + [H]; 378.2
S-H: C#CCC(O)C[S] + [H]; 365.6
C-C: C#CC[CH]O + [CH2]S; 345.5
C-S: C#CCC([CH2])O + [SH]; 321.1
C-C: C#C[CH2] + O[CH]CS; 316.3

## C#CCC(O)C[N+](=O)[O-]

C-H: [C]#CCC(O)C[N+](=O)[O-] + [H]; 559.3
C-C: [C]#C + [CH2]C(O)C[N+](=O)[O-]; 528.9
O-H: C#CCC([O])C[N+](=O)[O-] + [H]; 460.9
C-H: C#CCC(O)[CH][N+](=O)[O-] + [H]; 414.1
C-O: C#CC[CH]C[N+](=O)[O-] + [OH]; 406.8
C-H: C#CC[C](O)C[N+](=O)[O-] + [H]; 396.0
C-H: C#C[CH]C(O)C[N+](=O)[O-] + [H]; 379.3
C-C: C#CC[CH]O + [CH2][N+](=O)[O-]; 370.7
C-C: C#C[CH2] + O=[N+]([O-])C[CH]O; 315.1
C-N: C#CCC([CH2])O + O=[N+][O-]; 262.4

## C#CCC(O)O

C-H: [C]#CCC(O)O + [H]; 557.1
C-C: [C]#C + [CH2]C(O)O; 529.2
O-H: C#CCC([O])O + [H]; 449.3
C-O: C#CC[CH]O + [OH]; 418.2
C-H: C#CC[C](O)O + [H]; 399.8
C-H: C#C[CH]C(O)O + [H]; 384.2
C-C: C#C[CH2] + O[CH]O; 336.8